Conformers of O=C(O)/C=[O+]/[O-] (computed, isolated molecules, atoms numbered as in the SMILES, hydrogens last, ±0.4 kJ/mol)

conformer	shape	ΔE (kJ/mol)
1	O1-C2-O3-H7 0°; O1-C2-C4-O5 -179°	0.00
2	O1-C2-O3-H7 0°; O1-C2-C4-O5 0°	3.25
3	O1-C2-O3-H7 -180°; O1-C2-C4-O5 -179°; hydrogen bond O3-H···O5 2.16 Å	11.12
4	O1-C2-O3-H7 179°; O1-C2-C4-O5 0°	30.14